Molecules in contact, calculated (gas phase, best geometry found, against the relaxed molecules far apart, machine-learned potential, ±0.1 kcal/mol)

pair	energy gained on contact (kcal/mol)	closest contact
[Br-] with [H][H]	2.0	Br···H 2.92 Å
CC[C@@H]1C=N1 with c1ccoc1	3.5	H···O 2.77 Å
CBC1CC1 with COC=O	3.8	H···H 2.57 Å
COCCF with CS	3.8	O···H 2.31 Å
CCl with OCCO	4.1	H···O 2.30 Å
CC#CC=O with CS	4.1	C···H 2.93 Å
COC with O=S=O	6.5	O···S 2.62 Å
[Br-] with S	10.9	Br···H 2.29 Å